Tautomers, computed (isolated molecules, 298.15 K, ±0.5 kcal/mol)

tautomer A	tautomer B	ΔH (A to B) (kcal/mol)	ΔG (A to B) (kcal/mol)
C=CC(C)N=CC=C(O)O	C=CC(C)NC=CC(=O)O	-13.2	-13.7
C=CC(C)N=CCC(=O)O	C=CC(C)NC=CC(=O)O	-5.6	-5.3
C=CCCC(C)OC(=O)C=CO	C=CCCC(C)OC(=O)CC=O	2.6	2.1
COC(=O)c1nc(N=C(C)O)cs1	COC(=O)c1nc(NC(C)=O)cs1	-6.8	-7.6
C=C(O)Nc1csc(C(=O)OC)n1	COC(=O)c1nc(NC(C)=O)cs1	-25.3	-25.9